Geometry and vibrations, computed (isolated molecules, Å, at the energy minimum):

CCOCS(=O)(=O)c1ccccc1[C@](/C=N/O)(SC)c1nnsn1, C13H16N4O4S3

40
C13H16N4O4S3
C 0.069 -0.766 -4.836
C 0.163 -1.662 -3.629
O 1.033 -1.023 -2.687
C 1.182 -1.717 -1.504
S -0.289 -1.626 -0.393
O -0.673 -2.987 -0.137
O -1.246 -0.717 -0.954
C 0.423 -0.994 1.120
C 1.118 -1.984 1.814
C 1.868 -1.674 2.940
C 1.926 -0.357 3.361
C 1.211 0.625 2.684
C 0.432 0.345 1.564
C -0.400 1.464 0.925
C 0.056 1.840 -0.462
N 1.082 1.278 -0.954
O 1.357 1.787 -2.228
S -0.304 3.085 1.806
C -1.311 2.789 3.271
C -1.862 1.097 0.897
N -2.713 1.724 0.022
N -3.922 1.292 0.153
S -3.959 0.146 1.350
N -2.386 0.217 1.720
H 1.052 -0.614 -5.280
H -0.581 -1.217 -5.584
H -0.344 0.200 -4.554
H 0.584 -2.640 -3.882
H -0.817 -1.807 -3.174
H 1.319 -2.792 -1.655
H 2.011 -1.285 -0.950
H 1.055 -3.003 1.463
H 2.397 -2.452 3.471
H 2.516 -0.082 4.224
H 1.262 1.646 3.031
H -0.520 2.579 -1.007
H 1.727 1.013 -2.668
H -0.972 1.910 3.815
H -2.363 2.687 3.017
H -1.178 3.673 3.891

Frequencies (harmonic, cm-1): 27, 31, 39, 62, 64, 68, 75, 88, 101, 114, 121, 133, 156, 164, 181, 219, 230, 234, 250, 264, 272, 281, 285, 291, 334, 339, 346, 359, 379, 392, 411, 444, 455, 505, 525, 525, 553, 603, 619, 634, 690, 709, 718, 732, 746, 777, 787, 796, 827, 861, 864, 872, 888, 912, 961, 966, 979, 985, 990, 1006, 1015, 1031, 1056, 1064, 1085, 1131, 1143, 1148, 1166, 1185, 1188, 1198, 1200, 1246, 1292, 1296, 1300, 1304, 1317, 1340, 1341, 1359, 1366, 1407, 1439, 1449, 1469, 1471, 1472, 1482, 1487, 1495, 1501, 1511, 1526, 1615, 1637, 1700, 3018, 3028, 3047, 3050, 3084, 3133, 3138, 3144, 3145, 3146, 3166, 3190, 3203, 3211, 3216, 3772
Zero-point energy: 8.020 eV
Entropy at 298.15 K (vibrations below 60 cm^-1 counted as 60): 693.4 J/(mol K)
Rotational constants (GHz): 0.260, 0.183, 0.164

CCOCS(=O)(=O)c1ccccc1[C@](/C=N\O)(SC)c1nnsn1, C13H16N4O4S3

40
C13H16N4O4S3
C -4.617 -2.271 0.275
C -3.948 -0.944 -0.014
O -2.643 -0.873 0.576
C -1.646 -1.517 -0.141
S -0.883 -0.462 -1.389
O -1.931 0.014 -2.248
O 0.199 -1.225 -1.948
C -0.263 0.945 -0.497
C -1.233 1.922 -0.275
C -0.919 3.097 0.391
C 0.385 3.302 0.809
C 1.355 2.334 0.578
C 1.063 1.129 -0.053
C 2.185 0.111 -0.289
C 1.932 -1.285 0.234
N 1.349 -1.651 1.308
O 0.806 -0.578 2.040
S 3.838 0.583 0.393
C 3.663 0.353 2.169
C 2.514 0.052 -1.766
N 3.155 -1.037 -2.298
N 3.359 -0.889 -3.563
S 2.767 0.585 -4.034
N 2.245 1.050 -2.578
H -4.691 -2.435 1.348
H -5.620 -2.277 -0.149
H -4.067 -3.101 -0.165
H -3.878 -0.751 -1.084
H -4.503 -0.128 0.444
H -1.995 -2.375 -0.724
H -0.852 -1.831 0.531
H -2.231 1.754 -0.651
H -1.681 3.843 0.560
H 0.662 4.220 1.307
H 2.374 2.522 0.880
H 2.357 -2.096 -0.341
H 0.415 -1.027 2.794
H 2.892 0.996 2.584
H 3.453 -0.685 2.409
H 4.635 0.628 2.576

Frequencies (harmonic, cm-1): 27, 38, 48, 58, 60, 71, 85, 102, 108, 122, 143, 149, 158, 172, 197, 211, 221, 234, 241, 246, 258, 272, 282, 311, 319, 333, 369, 406, 425, 430, 446, 464, 479, 532, 538, 552, 564, 578, 618, 639, 689, 719, 734, 749, 758, 770, 795, 807, 810, 855, 857, 875, 890, 906, 922, 937, 965, 980, 988, 994, 1011, 1022, 1034, 1067, 1081, 1110, 1114, 1140, 1150, 1174, 1186, 1199, 1215, 1238, 1283, 1296, 1306, 1330, 1335, 1345, 1346, 1360, 1364, 1379, 1403, 1424, 1462, 1465, 1472, 1482, 1490, 1498, 1502, 1506, 1528, 1615, 1640, 1695, 3032, 3045, 3051, 3067, 3111, 3124, 3137, 3146, 3151, 3155, 3188, 3204, 3211, 3213, 3224, 3828
Zero-point energy: 8.038 eV
Entropy at 298.15 K (vibrations below 60 cm^-1 counted as 60): 685.6 J/(mol K)
Rotational constants (GHz): 0.287, 0.170, 0.148

CCNC(=O)OC(=O)[C@H]1c2nc[nH]c2CN[C@H]1O, C10H14N4O4

32
C10H14N4O4
C -1.559 3.408 -3.162
C -2.088 2.236 -2.352
N -1.027 1.394 -1.832
C -0.433 0.486 -2.611
O -0.622 0.236 -3.765
O 0.590 -0.163 -1.862
C 0.174 -1.126 -1.023
O -0.880 -1.701 -1.130
C 1.164 -1.294 0.102
C 0.814 -0.293 1.161
N 0.250 0.953 0.975
C 0.067 1.419 2.190
N 0.477 0.534 3.139
C 0.955 -0.572 2.483
C 1.416 -1.867 3.046
N 1.990 -2.636 1.937
C 1.157 -2.686 0.757
O -0.143 -3.116 1.104
H -0.995 3.044 -4.019
H -2.383 4.020 -3.526
H -0.906 4.033 -2.554
H -2.737 1.615 -2.968
H -2.669 2.584 -1.500
H -0.683 1.488 -0.882
H 2.162 -1.102 -0.291
H -0.349 2.379 2.439
H 0.435 0.674 4.132
H 0.569 -2.377 3.517
H 2.195 -1.723 3.796
H 2.173 -3.580 2.246
H 1.622 -3.400 0.073
H -0.736 -2.870 0.379

Frequencies (harmonic, cm-1): 37, 44, 62, 78, 82, 97, 131, 137, 181, 214, 230, 262, 270, 301, 310, 341, 382, 419, 455, 522, 533, 544, 581, 618, 644, 651, 655, 691, 699, 712, 732, 781, 816, 834, 848, 884, 902, 940, 950, 964, 997, 1020, 1040, 1097, 1113, 1118, 1129, 1155, 1173, 1180, 1198, 1235, 1255, 1266, 1275, 1307, 1326, 1344, 1351, 1369, 1387, 1397, 1398, 1420, 1468, 1482, 1491, 1501, 1503, 1515, 1516, 1531, 1595, 1668, 1784, 1862, 3004, 3035, 3045, 3067, 3067, 3079, 3111, 3125, 3139, 3266, 3474, 3554, 3673, 3693
Zero-point energy: 7.026 eV
Entropy at 298.15 K (vibrations below 60 cm^-1 counted as 60): 542.5 J/(mol K)
Rotational constants (GHz): 0.797, 0.280, 0.225

C[Si](C)(C)[C@H]1NC(=O)[C@H]1c1ccc(N)cc1, C12H18N2OSi

34
C12H18N2OSi
C -0.859 -0.594 -1.660
Si -1.661 -1.047 -0.041
C -2.749 -2.551 -0.293
C -2.698 0.360 0.617
C -0.410 -1.580 1.280
N 0.395 -2.766 0.916
C 1.611 -2.170 1.062
O 2.738 -2.559 0.883
C 0.963 -0.847 1.515
C 1.288 0.387 0.729
C 0.687 1.601 1.061
C 0.919 2.750 0.318
C 1.785 2.717 -0.778
N 1.976 3.854 -1.566
C 2.411 1.513 -1.098
C 2.167 0.366 -0.353
H -1.615 -0.570 -2.448
H -0.102 -1.326 -1.947
H -0.378 0.383 -1.617
H -3.212 -2.875 0.641
H -3.549 -2.331 -1.001
H -2.181 -3.391 -0.697
H -3.110 0.127 1.600
H -2.117 1.278 0.697
H -3.536 0.554 -0.055
H -0.938 -1.735 2.228
H 0.146 -3.698 0.626
H 1.137 -0.685 2.579
H 0.020 1.651 1.913
H 0.433 3.678 0.589
H 2.845 3.863 -2.073
H 1.829 4.723 -1.080
H 3.094 1.473 -1.937
H 2.673 -0.554 -0.611

Frequencies (harmonic, cm-1): 27, 43, 50, 66, 116, 126, 136, 146, 157, 165, 194, 197, 210, 226, 256, 278, 294, 333, 349, 385, 400, 417, 481, 518, 552, 602, 634, 651, 654, 677, 681, 701, 705, 726, 762, 769, 790, 827, 834, 838, 860, 865, 868, 892, 932, 960, 980, 985, 1020, 1038, 1093, 1137, 1146, 1194, 1204, 1224, 1261, 1286, 1288, 1292, 1298, 1307, 1322, 1346, 1363, 1374, 1457, 1458, 1462, 1468, 1469, 1473, 1478, 1562, 1629, 1657, 1675, 1833, 2998, 3023, 3026, 3028, 3068, 3103, 3105, 3106, 3108, 3122, 3123, 3161, 3172, 3178, 3198, 3566, 3615, 3668
Zero-point energy: 7.594 eV
Entropy at 298.15 K (vibrations below 60 cm^-1 counted as 60): 568.9 J/(mol K)
Rotational constants (GHz): 0.667, 0.368, 0.284